Conformers, calculated (isolated molecules, atoms numbered as in the SMILES, hydrogens last, ±0.4 kJ/mol):

COC/N=C\CCO:

{"conformer": "1", "shape": "C1-O2-C3-N4 -71°; O2-C3-N4-C5 -71°; N4-C5-C6-C7 109°; C5-C6-C7-O8 -60°; C6-C7-O8-H19 -24°; hydrogen bond O8-H···O2 1.94 Å", "energy_above_the_lowest_kj_per_mol": 0.00}
{"conformer": "2", "shape": "C1-O2-C3-N4 -179°; O2-C3-N4-C5 -67°; N4-C5-C6-C7 111°; C5-C6-C7-O8 -70°; C6-C7-O8-H19 10°; hydrogen bond O8-H···O2 1.88 Å", "energy_above_the_lowest_kj_per_mol": 4.58}
{"conformer": "3", "shape": "C1-O2-C3-N4 66°; O2-C3-N4-C5 175°; N4-C5-C6-C7 106°; C5-C6-C7-O8 -66°; C6-C7-O8-H19 174°", "energy_above_the_lowest_kj_per_mol": 7.27}
{"conformer": "4", "shape": "C1-O2-C3-N4 65°; O2-C3-N4-C5 168°; N4-C5-C6-C7 -117°; C5-C6-C7-O8 -63°; C6-C7-O8-H19 174°", "energy_above_the_lowest_kj_per_mol": 9.91}
{"conformer": "5", "shape": "C1-O2-C3-N4 -66°; O2-C3-N4-C5 -177°; N4-C5-C6-C7 -101°; C5-C6-C7-O8 -177°; C6-C7-O8-H19 -180°", "energy_above_the_lowest_kj_per_mol": 10.10}

O=Cc1cccc(C(=O)CC(=O)O)c1:

{"conformer": "1", "shape": "O1-C2-C3-C4 1°; C6-C7-C8-O9 174°; C7-C8-C10-C11 -63°; C8-C10-C11-O12 125°; C10-C11-O13-H21 180°", "energy_above_the_lowest_kj_per_mol": 0.00}
{"conformer": "2", "shape": "O1-C2-C3-C4 -179°; C6-C7-C8-O9 0°; C7-C8-C10-C11 -180°; C8-C10-C11-O12 -180°; C10-C11-O13-H21 -1°; hydrogen bond O13-H···O9 1.72 Å", "energy_above_the_lowest_kj_per_mol": 0.33}
{"conformer": "3", "shape": "O1-C2-C3-C4 -180°; C6-C7-C8-O9 4°; C7-C8-C10-C11 70°; C8-C10-C11-O12 8°; C10-C11-O13-H21 -178°", "energy_above_the_lowest_kj_per_mol": 0.44}
{"conformer": "4", "shape": "O1-C2-C3-C4 0°; C6-C7-C8-O9 179°; C7-C8-C10-C11 -174°; C8-C10-C11-O12 174°; C10-C11-O13-H21 2°; hydrogen bond O13-H···O9 1.72 Å", "energy_above_the_lowest_kj_per_mol": 0.60}
{"conformer": "5", "shape": "O1-C2-C3-C4 0°; C6-C7-C8-O9 180°; C7-C8-C10-C11 -179°; C8-C10-C11-O12 96°; C10-C11-O13-H21 177°", "energy_above_the_lowest_kj_per_mol": 1.64}